# Calculated isomers (gas phase, 298.15 K)

## C11H8F3N (±3 kJ/mol)

isomer: relative enthalpy (kJ/mol)
N#CC/C=C/c1cccc(C(F)(F)F)c1: 109
C#C[C@H]1CN1c1ccc(C(F)(F)F)cc1: 335
FC(F)(F)c1ccc(-c2ccccc2)[nH]1: 49
Nc1ccc2cccc(C(F)(F)F)c2c1: 0

## C7H6BrNO3 (±0.9 kJ/mol)

O=C(Cc1ccco1)O/N=C/Br: 12
O=C(Cc1ccco1)O/N=C\Br: 0

## C7H6N2 (±1.7 kJ/mol)

C#Cc1ncc(C)cn1: 185
C#Cc1ccc(C)nn1: 264
N#CC1=CCC[C@H]1C#N: 93
C#Cc1cc(N)ccn1: 157
N#Cc1cccc(N)c1: 0
CC#Cc1ncccn1: 175
C#CCc1ncccn1: 186
Cc1cccnc1C#N: 27